# Computed reaction energies (gas phase, 298.15 K, from a machine-learned potential, ±3 kJ/mol)

reaction: heat of reaction (kJ/mol), ΔG (kJ/mol)
CC(C)(C)CC(C)(C)c1cnnn1C#N + ClCl → CC(C)(CCl)CC(C)(C)c1cnnn1C#N + Cl: -120, -117
CC(C)(C)CC(C)(C)c1cnnn1C#N + ClCl → CC(C)(C)CC(C)(C)c1c(Cl)nnn1C#N + Cl: -99, -95
c1cncc(-c2ccco2)c1 + ClCl → Clc1ccoc1-c1cccnc1 + Cl: -108, -104
c1cncc(-c2ccco2)c1 + O[N+](=O)[O-] → O=[N+]([O-])c1coc(-c2cccnc2)c1 + O: -113, -107
COC(C)=NCCC(C)=O + C#N → COC(C)=NCCC(C)(O)C#N: -62, -10
COC(C)=NCCC(C)=O + C → CC(C)=O + CCN=C(C)OC: 18, 4
C=CCCc1ccccc1 + O → CC(O)CCc1ccccc1: -55, -6
C=CCCc1ccccc1 + C=CC=C → C1=CCC(CCc2ccccc2)CC1: -166, -101
CN=C(CC(F)(F)F)OC(F)(F)F + C → CCC(=NC)OC(F)(F)F + FC(F)F: 23, 13
CN=C(CC(F)(F)F)OC(F)(F)F + ClCl → FC(F)(F)CC(=NCCl)OC(F)(F)F + Cl: -114, -111
NC1CCCC(C2CC2)N1 + [H][H] → CCCC1CCCC(N)N1: -153, -122
NC1CCCC(C2CC2)N1 + [H][H] → CC(C)C1CCCC(N)N1: -157, -123